Bond strengths, computed (isolated molecules, 298.15 K, some bonds left out, ±0.02 eV)

NC(=O)c1coc(S)c1

bond,radicals formed,bond dissociation enthalpy (eV)
S-H,NC(=O)c1coc([S])c1 + [H],3.191
C-N,[NH2] + O=[C]c1coc(S)c1,4.257
C-C,N[C]=O + Sc1c[c]co1,4.659
N-H,[NH]C(=O)c1coc(S)c1 + [H],4.789
C-H,NC(=O)c1[c]c(S)oc1 + [H],5.191
C-H,NC(=O)c1[c]oc(S)c1 + [H],5.254

O=C(C1CC1)[N+](=O)[O-]

bond,radicals formed,bond dissociation enthalpy (eV)
C-N,O=[C]C1CC1 + O=[N+][O-],2.238
C-H,O=C([C]1CC1)[N+](=O)[O-] + [H],4.577
C-H,O=C(C1[CH]C1)[N+](=O)[O-] + [H],4.772

C=C(C)CC(=N)O

bond,radicals formed,bond dissociation enthalpy (eV)
C-C,[CH2]C(=C)C + N=[C]O,3.587
C-H,[CH2]C(=C)CC(=N)O + [H],3.844
C-C,C=[C]C + [CH2]C(=N)O,4.014
N-H,C=C(C)CC(=[N])O + [H],4.326
C-C,C=[C]CC(=N)O + [CH3],4.347
O-H,C=C(C)CC(=N)[O] + [H],4.444
C-O,C=C(C)C[C]=N + [OH],4.724
C-H,[CH]=C(C)CC(=N)O + [H],4.872

O=C(O)N1CC1

bond,radicals formed,bond dissociation enthalpy (eV)
C-N,O=[C]O + C1C[N]1,3.700
C-H,O=C(O)N1[CH]C1 + [H],4.475
O-H,[O]C(=O)N1CC1 + [H],4.596
C-O,O=[C]N1CC1 + [OH],4.627

O=NOc1ccccc1

bond,radicals formed,bond dissociation enthalpy (eV)
N-O,[N]=O + [O]c1ccccc1,0.861
C-O,[O]N=O + [c]1ccccc1,3.163
C-H,O=NOc1c[c]ccc1 + [H],4.896
C-H,O=NOc1cc[c]cc1 + [H],4.920
C-H,O=NOc1[c]cccc1 + [H],4.944

Brc1ncccn1

bond,radicals formed,bond dissociation enthalpy (eV)
C-Br,[Br] + [c]1ncccn1,3.365
C-H,Brc1n[c]ccn1 + [H],4.661
C-H,Brc1nc[c]cn1 + [H],4.997

CCC(Cl)[N+](=O)[O-]

bond,radicals formed,bond dissociation enthalpy (eV)
C-N,CC[CH]Cl + O=[N+][O-],2.398
C-Cl,CC[CH][N+](=O)[O-] + [Cl],3.340
C-C,[CH2]C + O=[N+]([O-])[CH]Cl,3.785
C-C,[CH3] + [CH2]C(Cl)[N+](=O)[O-],3.976
C-H,CC[C](Cl)[N+](=O)[O-] + [H],4.051
C-H,C[CH]C(Cl)[N+](=O)[O-] + [H],4.319
C-H,[CH2]CC(Cl)[N+](=O)[O-] + [H],4.441

CN(C)c1c[nH]cn1

bond,radicals formed,bond dissociation enthalpy (eV)
C-N,[CH3] + C[N]c1c[nH]cn1,2.962
N-H,CN(C)C1=C[N]C=N1 + [H],3.461
C-H,[CH2]N(C)c1c[nH]cn1 + [H],3.965
C-N,C[N]C + [c]1c[nH]cn1,4.393
C-H,CN(C)c1[c][nH]cn1 + [H],4.738
C-H,CN(C)c1c[nH][c]n1 + [H],5.063